Computed positions (Å) and forces (eV/Å, ±0.009), distorted molecules. Atoms in the order of the SMILES, hydrogens last

# CC(=O)O/C=C\OCC=O

Energy above the relaxed shape: 5.24 eV

atom,x (Å),y (Å),z (Å),Fx (eV/Å),Fy (eV/Å),Fz (eV/Å)
C1,2.46,-0.74,-0.59,4.06,2.21,2.25
C2,1.26,-1.61,-0.55,5.69,21.67,5.88
O3,0.92,-2.51,-0.91,-5.35,-21.82,-7.84
O4,0.21,-0.67,-0.15,5.34,3.20,0.63
C5,-0.90,-1.17,-0.01,-10.32,-5.02,1.06
C6,-2.12,-0.60,0.30,3.81,3.48,0.57
O7,-2.38,0.80,0.72,1.58,-2.89,-0.41
C8,-1.17,1.55,0.94,-1.76,0.04,2.26
C9,-0.50,1.87,-0.26,6.30,4.81,-5.31
O10,0.64,2.55,-0.18,-4.89,-3.21,-0.17
H11,3.33,-1.16,-1.18,-1.15,0.09,0.82
H12,2.85,-0.54,0.55,-0.85,-1.05,-2.55
H13,2.45,0.41,-0.86,-1.20,-2.41,0.02
H14,-1.21,-2.39,-0.13,1.73,3.24,-0.04
H15,-2.97,-1.14,0.28,-2.30,-1.43,0.12
H16,-1.63,2.47,1.37,0.94,-0.42,-0.28
H17,-0.30,1.21,1.62,-1.87,-0.23,-0.41
H18,-0.85,1.76,-1.45,0.23,-0.27,3.41

# C=C/C(COC)=N\C

Energy above the relaxed shape: 5.47 eV

atom,x (Å),y (Å),z (Å),Fx (eV/Å),Fy (eV/Å),Fz (eV/Å)
C1,-0.68,0.96,-2.06,2.33,-7.86,-1.64
C2,0.06,-0.04,-1.33,-2.90,0.08,-5.27
C3,0.51,-0.01,0.04,-1.42,2.83,-5.22
C4,0.40,1.24,0.71,-3.97,6.73,-1.76
O5,-1.01,1.60,0.91,-1.26,-1.53,-0.06
C6,-1.61,0.64,1.82,-3.16,-2.21,-5.02
N7,1.34,-0.80,0.38,4.18,-5.41,3.66
C8,1.66,-2.22,-0.27,0.46,3.93,7.87
H9,-1.08,0.53,-3.14,1.12,1.96,2.78
H10,-1.01,1.73,-1.51,-1.53,3.13,1.27
H11,0.37,-1.01,-1.97,-0.81,2.35,1.68
H12,0.54,2.43,0.28,1.13,-3.72,-0.02
H13,0.83,1.28,1.61,2.15,-0.31,3.72
H14,-2.72,0.85,2.04,2.02,-0.28,-0.61
H15,-1.39,-0.52,1.50,-1.05,2.65,0.22
H16,-1.00,0.76,2.55,3.04,0.41,6.03
H17,0.79,-2.53,-0.65,-3.51,-2.66,-0.52
H18,2.14,-1.88,-1.02,4.29,1.31,-4.97
H19,2.27,-2.47,0.66,-1.12,-1.40,-2.14

# C=CC[C@@H]1CC[C@H](OC)C1

Energy above the relaxed shape: 9.20 eV

atom,x (Å),y (Å),z (Å),Fx (eV/Å),Fy (eV/Å),Fz (eV/Å)
C1,-2.98,2.19,0.33,-3.47,3.55,3.71
C2,-2.72,1.04,0.79,2.61,-7.28,0.87
C3,-1.79,-0.05,-0.11,-13.66,2.58,-4.31
C4,-0.71,-0.63,0.43,1.26,2.31,7.28
C5,0.27,0.63,0.73,-5.94,-1.25,5.33
C6,1.34,-0.16,0.91,11.97,-1.61,2.65
C7,1.48,-1.17,-0.18,-8.13,6.57,-2.82
O8,1.45,-0.39,-1.48,5.72,-1.53,0.86
C9,2.95,-0.24,-1.72,-6.15,12.36,-2.93
C10,-0.01,-1.64,-0.28,5.97,-0.71,7.96
H11,-3.60,2.93,0.90,0.28,-0.94,-0.30
H12,-2.66,2.62,-0.49,2.02,1.45,-4.30
H13,-3.14,0.53,1.72,0.60,1.25,-1.14
H14,-2.80,-0.95,-0.32,2.51,1.82,0.78
H15,-2.02,0.40,-1.16,2.07,-0.64,1.37
H16,-1.09,-0.91,1.50,1.07,0.05,-1.50
H17,0.31,1.34,0.04,0.27,2.49,-3.47
H18,0.03,1.22,1.72,-0.17,-1.19,-1.60
H19,1.75,-0.74,1.82,-2.32,0.66,-0.21
H20,2.25,0.58,1.03,-0.65,-1.31,-1.06
H21,2.11,-1.88,-0.12,5.01,-4.79,0.12
H22,3.52,0.58,-1.06,-1.97,-1.14,-0.78
H23,3.14,0.25,-2.80,-0.91,-1.23,2.30
H24,3.57,-0.89,-1.65,5.78,-9.22,0.89
H25,-0.34,-1.52,-1.11,-3.01,0.38,-10.80
H26,-0.09,-2.59,0.05,-0.74,-2.63,1.11